Deprotonation enthalpies of CSC1CCC(C=O)CC1, computed (gas phase, 298.15 K, from a machine-learned potential, ±2 kJ/mol):

| ion formed | atom | deprotonation enthalpy (kJ/mol) |
| --- | --- | --- |
| CSC1CC[C-](C=O)CC1 | C | 1505.1 |